## Computed bond lengths and angles of Cc1cc2cc(C(=O)O[C@@H](Br)C#N)ncc2cc1F (isolated molecules, atoms numbered as in the SMILES, hydrogens last)

bond,length (Å)
C1-C2,1.497
C2:C3,1.373
C3:C4,1.416
C4:C5,1.411
C5:C6,1.372
C6-C7,1.486
C7=O8,1.201
C7-O9,1.363
O9-C10,1.396
C10-Br11,1.948
C10-C12,1.459
C12#N13,1.155
C6:N14,1.358
N14:C15,1.309
C15:C16,1.420
C16:C17,1.412
C17:C18,1.363
C18-F19,1.341
C18:C2,1.415
C16:C4,1.413

angle,value (degrees)
C1-C2-C3,123.1
C1-C2-C18,119.6
C3-C2-C18,117.3
C2-C3-C4,121.3
C3-C4-C5,123.1
C3-C4-C16,119.4
C5-C4-C16,117.4
C4-C5-C6,118.9
C5-C6-C7,117.7
C5-C6-N14,124.4
C7-C6-N14,118.0
C6-C7-O8,124.8
C6-C7-O9,112.2
O8-C7-O9,123.0